A molecule relaxed and distorted: calculated positions (Å); atoms in the order of the SMILES, hydrogens last

N#CCCO[N+](=O)[O-]

Relaxed:
atom x y z
N1 0.106 -0.202 3.362
C2 0.245 -0.393 2.230
C3 0.410 -0.585 0.791
C4 0.169 0.731 0.062
O5 0.444 0.602 -1.338
N6 -0.604 -0.007 -2.067
O7 -1.589 -0.336 -1.454
O8 -0.351 -0.112 -3.228
H9 -0.295 -1.341 0.452
H10 1.421 -0.938 0.594
H11 -0.841 1.095 0.218
H12 0.883 1.487 0.380

1.587 eV higher:
atom x y z
N1 0.219 -0.243 3.361
C2 0.236 -0.344 2.205
C3 0.473 -0.613 0.688
C4 0.202 0.889 0.085
O5 0.441 0.581 -1.292
N6 -0.583 -0.013 -2.052
O7 -1.729 -0.343 -1.445
O8 -0.373 -0.098 -3.187
H9 -0.266 -1.336 0.526
H10 1.479 -0.899 0.726
H11 -0.820 1.024 0.257
H12 0.931 1.549 0.529